## Calculated electron affinities of radicals (isolated molecules, 298.15 K, machine-learned potential, ±1.9 kJ/mol)

radical	anion	electron affinity (kJ/mol)
C[N]C(=O)OCS	C[N-]C(=O)OCS	278.6
CNC(=O)OC[S]	CNC(=O)OC[S-]	260.0
C[N]C(=O)OCSC	C[N-]C(=O)OCSC	266.3
C[N]C(=O)OC[N+](=O)[O-]	C[N-]C(=O)OC[N+](=O)[O-]	312.0